## Conformers, computed (isolated molecules, atoms numbered as in the SMILES, hydrogens last, from a machine-learned potential, ±0.1 kcal/mol)

### O=C(O)CO[C@@H]1C[C@@H]1Oc1cccc(Cl)c1

conformer: shape | ΔE (kcal/mol)
1: O1-C2-O3-H17 -179°; O1-C2-C4-O5 -170°; C2-C4-O5-C6 -138°; C4-O5-C6-C7 147°; C7-C8-O9-C10 77°; hydrogen bond O3-H···O5 1.96 Å | 0.00
2: O1-C2-O3-H17 -179°; O1-C2-C4-O5 -168°; C2-C4-O5-C6 -139°; C4-O5-C6-C7 148°; C7-C8-O9-C10 78°; hydrogen bond O3-H···O5 1.97 Å | 0.48
3: O1-C2-O3-H17 179°; O1-C2-C4-O5 -177°; C2-C4-O5-C6 102°; C4-O5-C6-C7 -62°; C7-C8-O9-C10 -155°; hydrogen bond O3-H···O5 2.03 Å | 0.61
4: O1-C2-O3-H17 -1°; O1-C2-C4-O5 176°; C2-C4-O5-C6 79°; C4-O5-C6-C7 146°; C7-C8-O9-C10 79° | 1.22
5: O1-C2-O3-H17 0°; O1-C2-C4-O5 5°; C2-C4-O5-C6 -72°; C4-O5-C6-C7 -76°; C7-C8-O9-C10 82° | 1.50

### O=C(O)CO[C@@H]1C[C@H]1Oc1cccc(Cl)c1

1: O1-C2-O3-H17 0°; O1-C2-C4-O5 -3°; C2-C4-O5-C6 73°; C4-O5-C6-C7 149°; C7-C8-O9-C10 -79° | 0.00
2: O1-C2-O3-H17 -1°; O1-C2-C4-O5 6°; C2-C4-O5-C6 -93°; C4-O5-C6-C7 158°; C7-C8-O9-C10 151° | 0.09
3: O1-C2-O3-H17 0°; O1-C2-C4-O5 5°; C2-C4-O5-C6 -73°; C4-O5-C6-C7 -77°; C7-C8-O9-C10 -80° | 0.18
4: O1-C2-O3-H17 1°; O1-C2-C4-O5 5°; C2-C4-O5-C6 87°; C4-O5-C6-C7 -87°; C7-C8-O9-C10 149° | 0.28
5: O1-C2-O3-H17 0°; O1-C2-C4-O5 -3°; C2-C4-O5-C6 72°; C4-O5-C6-C7 158°; C7-C8-O9-C10 155° | 0.87

### NCN(C=O)Cc1ccc([N+](=O)[O-])cc1

1: H16-N1-C2-N3 164°; N1-C2-N3-C4 120°; C2-N3-C4-O5 174°; C2-N3-C6-C7 -80°; N3-C6-C7-C8 -73° | 0.00
2: H16-N1-C2-N3 -58°; N1-C2-N3-C4 99°; C2-N3-C4-O5 -174°; C2-N3-C6-C7 80°; N3-C6-C7-C8 64° | 0.12
3: H16-N1-C2-N3 -62°; N1-C2-N3-C4 71°; C2-N3-C4-O5 0°; C2-N3-C6-C7 65°; N3-C6-C7-C8 -129° | 0.80
4: H16-N1-C2-N3 -80°; N1-C2-N3-C4 91°; C2-N3-C4-O5 6°; C2-N3-C6-C7 -71°; N3-C6-C7-C8 143° | 0.83
5: H16-N1-C2-N3 172°; N1-C2-N3-C4 125°; C2-N3-C4-O5 176°; C2-N3-C6-C7 100°; N3-C6-C7-C8 79° | 1.03

### F[C@@H]1SC[C@@H]2CCNC[C@@H]21

1: C4 on C5 equatorial; C2 on C10 axial | 0.00
2: C4 on C5 axial; C2 on C10 equatorial | 2.85
3: differs in other angles | 5.49

### F[C@@H]1SC[C@@H]2CCNC[C@H]21

1: C4 on C5 equatorial; C2 on C10 equatorial | 0.00
2: differs in other angles | 6.24

### F[C@@H]1SC[C@H]2CCNC[C@@H]21

1: C4 on C5 equatorial; C2 on C10 equatorial | 0.00
2: differs in other angles | 5.71
3: differs in other angles | 5.99